# Electron affinities of radicals (calculated, isolated molecules, 298.15 K, ±2 kJ/mol)

radical: anion; electron affinity (kJ/mol)
[CH2]C(=O)NC1CC(C(C)(C)C)CCC1=O: [CH2-]C(=O)NC1CC(C(C)(C)C)CCC1=O; 159
CC(=O)[N]C1CC(C(C)(C)C)CCC1=O: CC(=O)[N-]C1CC(C(C)(C)C)CCC1=O; 290
CC(=O)N[C]1CC(C(C)(C)C)CCC1=O: CC(=O)N[C-]1CC(C(C)(C)C)CCC1=O; 165
CC(=O)NC1CC(C(C)(C)C)C[CH]C1=O: CC(=O)NC1CC(C(C)(C)C)C[CH-]C1=O; 208
c1nc2c(n1CC13CCCCSC1C[N]CC3)CCOC2: c1nc2c(n1CC13CCCCSC1C[N-]CC3)CCOC2; 140
[C]#Cc1nc2ccc(N(C)C)cc2[nH]1: [C-]#Cc1nc2ccc(N(C)C)cc2[nH]1; 315
C#CC1=Nc2ccc(N(C)C)cc2[N]1: C#Cc1nc2ccc(N(C)C)cc2[n-]1; 277
[S]CC(=S)OCCl: S=C(C[S-])OCCl; 264
C=CC([N]C=CCN)P(C)C: C=CC([N-]C=CCN)P(C)C; 155
[CH2]C(=O)Nc1cccnc1C=[N+]=[N-]: [CH2-]C(=O)Nc1cccnc1C=[N+]=[N-]; 212
CC(=O)[N]c1cccnc1C=[N+]=[N-]: CC(=O)[N-]c1cccnc1C=[N+]=[N-]; 279